Enthalpies of homolysis of CC(=O)OCC=CC(N)=O, computed (gas phase, 298.15 K, from a machine-learned potential, ±0.5 kcal/mol)

bond: radicals formed | enthalpy of homolysis (kcal/mol)
N-H: CC(=O)OCC=CC([NH])=O + hydrogen atom, [H] | 111.7
C-H: CC(=O)OCC=[C]C(N)=O + hydrogen atom, [H] | 110.7
C-H: CC(=O)OC[C]=CC(N)=O + hydrogen atom, [H] | 108.0
C-C: [CH2]OC(C)=O + [CH]=CC(N)=O | 100.5
C-C: [CH]=CCOC(C)=O + N[C]=O | 100.0
C-O: acetyl radical, C[C]=O + NC(=O)C=CC[O] | 99.5
C-H: [CH2]C(=O)OCC=CC(N)=O + hydrogen atom, [H] | 98.6
C-N: CC(=O)OCC=C[C]=O + amino radical, [NH2] | 98.4
C-C: methyl radical, [CH3] + NC(=O)C=CCO[C]=O | 94.7
C-H: CC(=O)O[CH]C=CC(N)=O + hydrogen atom, [H] | 81.1
C-O: CC([O])=O + [CH2]C=CC(N)=O | 71.9